A relaxed molecule: calculated positions (Å); atoms in the order of the SMILES, hydrogens last

CC(=O)OCOCOCCCl

Bonds of each atom but hydrogen, with their lengths:
C1: C2 1.497, H12 1.088, H13 1.088, H14 1.084
C2: C1 1.497, O3 1.204, O4 1.348
O3: C2 1.204
O4: C2 1.348, C5 1.437
C5: O4 1.437, O6 1.383, H15 1.089, H16 1.085
O6: C5 1.383, C7 1.413
C7: O6 1.413, O8 1.393, H17 1.091, H18 1.087
O8: C7 1.393, C9 1.415
C9: O8 1.415, C10 1.503, H19 1.095, H20 1.094
C10: C9 1.503, Cl11 1.782, H21 1.086, H22 1.086
Cl11: C10 1.782

Angles: C1–C2–O3 126°, C1–C2–O4 111°, O3–C2–O4 123°, C2–O4–C5 114°, O4–C5–O6 108°, C5–O6–C7 113°, O6–C7–O8 113°, C7–O8–C9 113°, O8–C9–C10 109°, C9–C10–Cl11 112°

atom x y z
C1 1.128 -3.999 -0.633
C2 0.324 -3.005 0.146
O3 0.004 -3.109 1.302
O4 -0.025 -1.951 -0.618
C5 -0.809 -0.959 0.064
O6 -1.100 0.040 -0.847
C7 0.001 0.881 -1.124
O8 0.353 1.677 -0.037
C9 -0.630 2.642 0.286
C10 -0.075 3.557 1.341
Cl11 1.253 4.564 0.709
H12 0.518 -4.406 -1.437
H13 1.989 -3.512 -1.085
H14 1.448 -4.796 0.028
H15 -0.239 -0.591 0.916
H16 -1.746 -1.400 0.388
H17 -0.317 1.489 -1.972
H18 0.883 0.294 -1.369
H19 -0.907 3.211 -0.607
H20 -1.528 2.156 0.678
H21 0.325 2.986 2.174
H22 -0.848 4.232 1.696